**Conformers of C#CC/C(O)=C\C(F)(F)F, computed (gas phase, atoms numbered as in the SMILES, hydrogens last, ±0.004 eV)**

| conformer | shape | ΔE (eV) |
| --- | --- | --- |
| 1 | C2-C3-C4-O5 -29°; C3-C4-O5-H14 15°; C4-C6-C7-F8 51° | 0.000 |
| 2 | C2-C3-C4-O5 1°; C3-C4-O5-H14 -1°; C4-C6-C7-F8 120° | 0.021 |
| 3 | C2-C3-C4-O5 71°; C3-C4-O5-H14 -177°; C4-C6-C7-F8 173° | 0.069 |